Distorted molecules, computed positions (bohr) and forces (hartree/bohr, ±0.00018). Atoms in the order of the SMILES, hydrogens last

## C[C@H](O)C(=O)Cc1ccccc1

Energy above the relaxed shape: 0.0543 hartree

24
positions, forces
C -2.447 -1.961 4.270 0.0301 -0.1019 -0.0559
C 0.152 -0.830 3.726 -0.0455 0.0329 0.0607
O 1.390 -0.870 6.078 0.0284 0.0547 0.0072
C -0.296 1.884 2.960 -0.0061 -0.0083 -0.0265
O 0.492 3.620 4.183 0.0108 0.0134 0.0190
C -1.749 2.372 0.568 0.0248 -0.0009 -0.0540
C -0.255 1.243 -1.851 -0.0086 -0.0098 0.0526
C 2.185 2.017 -2.390 0.0151 0.0344 0.0178
C 3.471 0.818 -4.341 0.0157 0.0196 -0.0037
C 2.411 -1.108 -5.754 0.0357 0.0034 0.0017
C 0.126 -1.996 -5.021 -0.0078 -0.0220 -0.0174
C -1.080 -0.965 -3.031 -0.0980 0.0118 0.0308
H -3.446 -2.454 2.472 0.0047 0.0092 0.0119
H -3.691 -1.180 5.500 -0.0279 0.0396 0.0369
H -2.073 -3.984 5.088 -0.0035 0.0365 -0.0120
H 1.088 -1.813 2.323 0.0209 -0.0225 -0.0289
H 1.830 1.027 6.432 -0.0115 -0.0536 -0.0100
H -1.817 4.415 0.198 -0.0048 -0.0061 0.0090
H -3.612 1.537 0.521 -0.0040 0.0000 0.0045
H 3.126 3.644 -1.234 -0.0190 -0.0322 -0.0257
H 5.305 1.562 -4.847 0.0026 -0.0037 0.0006
H 3.557 -2.052 -7.167 -0.0058 0.0042 -0.0030
H -0.743 -3.480 -6.048 -0.0059 -0.0139 -0.0053
H -3.233 -1.663 -2.555 0.0595 0.0152 -0.0103

## Fc1ccc(C/C=C/C2CCC2)cc1

Energy above the relaxed shape: 0.0451 hartree

29
positions, forces
F 6.503 -6.797 -1.551 -0.0001 0.0000 0.0000
C 4.371 -5.857 -0.536 0.0003 -0.0003 0.0001
C 2.131 -6.100 -1.855 -0.0003 0.0007 -0.0004
C -0.063 -5.125 -0.784 0.0006 -0.0001 0.0003
C -0.024 -3.936 1.566 0.0062 -0.0168 0.0029
C -2.388 -2.815 2.666 0.0283 -0.0422 -0.0027
C -2.510 -0.272 1.779 -0.1727 0.0255 0.1073
C -1.395 1.285 0.417 0.0834 0.0466 -0.0747
C -1.908 3.956 -0.282 -0.0041 -0.0019 0.0038
C 0.231 5.932 0.038 0.0006 -0.0009 0.0005
C -0.672 7.196 -2.430 -0.0001 -0.0005 0.0001
C -1.961 4.672 -3.121 -0.0001 -0.0009 -0.0004
C 2.277 -3.731 2.835 -0.0002 -0.0004 -0.0010
C 4.493 -4.691 1.799 0.0004 0.0007 0.0001
H 2.118 -7.033 -3.670 0.0000 0.0000 0.0000
H -1.833 -5.292 -1.794 -0.0001 -0.0003 0.0000
H -4.020 -3.940 2.083 -0.0009 0.0046 -0.0014
H -2.321 -2.949 4.728 -0.0005 0.0053 -0.0016
H -4.528 0.756 2.749 0.0511 -0.0269 -0.0243
H 0.292 0.446 -0.405 0.0094 0.0086 -0.0097
H -3.625 4.627 0.643 -0.0007 -0.0006 0.0006
H 0.255 7.045 1.766 -0.0002 -0.0001 0.0001
H 2.070 5.038 -0.216 -0.0002 0.0001 -0.0001
H 0.753 7.933 -3.714 -0.0002 -0.0001 0.0003
H -2.063 8.665 -2.052 0.0000 0.0000 0.0000
H -3.788 4.719 -4.063 0.0001 0.0000 0.0002
H -0.684 3.455 -4.185 0.0000 0.0002 0.0001
H 2.342 -2.805 4.657 -0.0001 -0.0002 0.0002
H 6.283 -4.552 2.770 -0.0001 0.0000 -0.0001